**Computed interaction energies (gas phase, molecules kept rigid in the shapes that they have in contact, zero with the same shapes far apart, ±0.4 kJ/mol)**

C1CS1 and CC#N, S···C:

{"distance_angstrom": 3.08, "energy_kj_per_mol": -11.7}
{"distance_angstrom": 3.28, "energy_kj_per_mol": -19.5}
{"distance_angstrom": 3.48, "energy_kj_per_mol": -21.3}
{"distance_angstrom": 3.68, "energy_kj_per_mol": -20.2}
{"distance_angstrom": 3.88, "energy_kj_per_mol": -18.0}
{"distance_angstrom": 4.18, "energy_kj_per_mol": -14.3}
{"distance_angstrom": 4.48, "energy_kj_per_mol": -11.1}
{"distance_angstrom": 4.98, "energy_kj_per_mol": -7.3}
{"distance_angstrom": 5.48, "energy_kj_per_mol": -4.9}
{"distance_angstrom": 6.48, "energy_kj_per_mol": -2.4}
{"distance_angstrom": 7.48, "energy_kj_per_mol": -1.4}
{"distance_angstrom": 9.48, "energy_kj_per_mol": -0.6}

CC(C)C#N and N#Cc1ccccc1, C···C:

{"distance_angstrom": 3.04, "energy_kj_per_mol": -11.7}
{"distance_angstrom": 3.24, "energy_kj_per_mol": -19.5}
{"distance_angstrom": 3.44, "energy_kj_per_mol": -21.3}
{"distance_angstrom": 3.64, "energy_kj_per_mol": -20.3}
{"distance_angstrom": 3.84, "energy_kj_per_mol": -18.2}
{"distance_angstrom": 4.14, "energy_kj_per_mol": -14.6}
{"distance_angstrom": 4.44, "energy_kj_per_mol": -11.4}
{"distance_angstrom": 4.94, "energy_kj_per_mol": -7.6}
{"distance_angstrom": 5.44, "energy_kj_per_mol": -5.1}
{"distance_angstrom": 6.44, "energy_kj_per_mol": -2.6}
{"distance_angstrom": 7.44, "energy_kj_per_mol": -1.6}
{"distance_angstrom": 9.44, "energy_kj_per_mol": -0.7}

O=C[O-] and c1cc[nH]c1, O···H:

{"distance_angstrom": 1.28, "energy_kj_per_mol": -62.3}
{"distance_angstrom": 1.48, "energy_kj_per_mol": -99.4}
{"distance_angstrom": 1.68, "energy_kj_per_mol": -107.4}
{"distance_angstrom": 1.88, "energy_kj_per_mol": -103.0}
{"distance_angstrom": 2.08, "energy_kj_per_mol": -93.9}
{"distance_angstrom": 2.38, "energy_kj_per_mol": -78.8}
{"distance_angstrom": 2.68, "energy_kj_per_mol": -65.3}
{"distance_angstrom": 3.18, "energy_kj_per_mol": -48.3}
{"distance_angstrom": 3.68, "energy_kj_per_mol": -36.7}
{"distance_angstrom": 4.68, "energy_kj_per_mol": -22.8}
{"distance_angstrom": 5.68, "energy_kj_per_mol": -15.1}
{"distance_angstrom": 7.68, "energy_kj_per_mol": -8.1}

CNC(C)=O and N#Cc1ccccc1, C···N:

{"distance_angstrom": 2.80, "energy_kj_per_mol": -23.1}
{"distance_angstrom": 3.00, "energy_kj_per_mol": -31.1}
{"distance_angstrom": 3.20, "energy_kj_per_mol": -33.1}
{"distance_angstrom": 3.40, "energy_kj_per_mol": -31.9}
{"distance_angstrom": 3.60, "energy_kj_per_mol": -29.2}
{"distance_angstrom": 3.90, "energy_kj_per_mol": -24.2}
{"distance_angstrom": 4.20, "energy_kj_per_mol": -19.6}
{"distance_angstrom": 4.70, "energy_kj_per_mol": -13.6}
{"distance_angstrom": 5.20, "energy_kj_per_mol": -9.5}
{"distance_angstrom": 6.20, "energy_kj_per_mol": -5.0}
{"distance_angstrom": 7.20, "energy_kj_per_mol": -3.0}
{"distance_angstrom": 9.20, "energy_kj_per_mol": -1.3}

[OH3+] and FC(F)F, H···F:

{"distance_angstrom": 1.14, "energy_kj_per_mol": -16.1}
{"distance_angstrom": 1.34, "energy_kj_per_mol": -63.7}
{"distance_angstrom": 1.54, "energy_kj_per_mol": -72.9}
{"distance_angstrom": 1.74, "energy_kj_per_mol": -68.4}
{"distance_angstrom": 1.94, "energy_kj_per_mol": -60.1}
{"distance_angstrom": 2.24, "energy_kj_per_mol": -47.6}
{"distance_angstrom": 2.54, "energy_kj_per_mol": -37.8}
{"distance_angstrom": 3.04, "energy_kj_per_mol": -27.0}
{"distance_angstrom": 3.54, "energy_kj_per_mol": -20.6}
{"distance_angstrom": 4.54, "energy_kj_per_mol": -13.2}
{"distance_angstrom": 5.54, "energy_kj_per_mol": -9.1}
{"distance_angstrom": 7.54, "energy_kj_per_mol": -5.2}

CCC(C)(C)[SiH3] and CC, Si···C:

{"distance_angstrom": 4.16, "energy_kj_per_mol": -3.6}
{"distance_angstrom": 4.36, "energy_kj_per_mol": -6.5}
{"distance_angstrom": 4.56, "energy_kj_per_mol": -7.1}
{"distance_angstrom": 4.76, "energy_kj_per_mol": -6.8}
{"distance_angstrom": 4.96, "energy_kj_per_mol": -5.9}
{"distance_angstrom": 5.26, "energy_kj_per_mol": -4.6}
{"distance_angstrom": 5.56, "energy_kj_per_mol": -3.4}
{"distance_angstrom": 6.06, "energy_kj_per_mol": -2.0}
{"distance_angstrom": 6.56, "energy_kj_per_mol": -1.2}
{"distance_angstrom": 7.56, "energy_kj_per_mol": -0.5}
{"distance_angstrom": 8.56, "energy_kj_per_mol": -0.2}
{"distance_angstrom": 10.56, "energy_kj_per_mol": -0.1}